Conformers of Nc1nc(N[C@@]23CCCCCN[C@H]2[C@@H](S)CNC3)n[nH]1 (calculated, isolated molecules, atoms numbered as in the SMILES, hydrogens last, from a machine-learned potential, ±0.1 kcal/mol)

conformer: shape, energy above the lowest (kcal/mol)
1: H21-N1-C2-N3 143°; N3-C4-N5-C6 39°; C4-N5-C6-C7 47°; C13-C14-S15-H37 68°; hydrogen bond N5-H···N12 2.28 Å, 0.00
2: H21-N1-C2-N3 -141°; N3-C4-N5-C6 -161°; C4-N5-C6-C7 54°; C13-C14-S15-H37 -176°; hydrogen bond N5-H···N12 2.09 Å, 1.09
3: H21-N1-C2-N3 -141°; N3-C4-N5-C6 -158°; C4-N5-C6-C7 50°; C13-C14-S15-H37 -114°, 1.18
4: H21-N1-C2-N3 -141°; N3-C4-N5-C6 -162°; C4-N5-C6-C7 54°; C13-C14-S15-H37 90°; hydrogen bond N5-H···N12 2.10 Å, 1.37